Tautomeric equilibria, computed (isolated molecules, 298.15 K, ±0.03 eV)

tautomer A: tautomer B; ΔH (A to B) (eV); ΔG (A to B) (eV)
- NNC=C(O)c1ccc(Br)cc1C(F)(F)F: NNCC(=O)c1ccc(Br)cc1C(F)(F)F; -0.247; -0.273
- CCN1CCC(c2ccccc2)C=C1O: CCN1CCC(c2ccccc2)CC1=O; -1.018; -1.013
- CCC1=CC2=CC=CC(C(=O)OC)C2=N1: CCc1cc2cccc(C(=O)OC)c2[nH]1; -1.858; -1.823
- C=C(C)C=C(O)C1CC1: C=C(C)CC(=O)C1CC1; -0.449; -0.469
- CC(C)=CC(O)=C1CC1: C=C(C)CC(=O)C1CC1; -0.898; -0.877
- C=C(C)CC(O)=C1CC1: C=C(C)CC(=O)C1CC1; -1.018; -1.010
- CC(C)=CC(=O)C1CC1: C=C(C)CC(=O)C1CC1; 0.104; 0.126
- CS(=O)(=O)C(N)=C(O)OCc1ccccc1: CS(=O)(=O)C(N)C(=O)OCc1ccccc1; -0.760; -0.769
- CS(=O)(=O)C(=N)C(O)OCc1ccccc1: CS(=O)(=O)C(N)C(=O)OCc1ccccc1; -1.002; -0.996
- O=C(O)C1C=CC=C2C=C(Cl)N=C21: O=C(O)c1cccc2cc(Cl)[nH]c12; -1.668; -1.656